**Computed conformers (gas phase, atoms numbered as in the SMILES, hydrogens last, ±0.004 eV)**

**N#Cc1c(NCCn2ncnn2)ccc2ccccc12**

| conformer | shape | relative energy (eV) |
| --- | --- | --- |
| 1 | C3-C4-N5-C6 156°; C4-N5-C6-C7 -77°; N5-C6-C7-N8 62°; C6-C7-N8-N9 -96° | 0.000 |
| 2 | C3-C4-N5-C6 -148°; C4-N5-C6-C7 57°; N5-C6-C7-N8 49°; C6-C7-N8-N9 49° | 0.024 |
| 3 | C3-C4-N5-C6 148°; C4-N5-C6-C7 -61°; N5-C6-C7-N8 -60°; C6-C7-N8-N9 84° | 0.032 |
| 4 | C3-C4-N5-C6 -162°; C4-N5-C6-C7 174°; N5-C6-C7-N8 -66°; C6-C7-N8-N9 74°; hydrogen bond N5-H···N9 2.21 Å | 0.039 |
| 5 | C3-C4-N5-C6 173°; C4-N5-C6-C7 -74°; N5-C6-C7-N8 169°; C6-C7-N8-N9 -71° | 0.046 |

**N#Cc1c(O)cc2ccc3c(CS)nnc(Cl)c3c2c1O**

| conformer | shape | relative energy (eV) |
| --- | --- | --- |
| 1 | C3-C4-O5-H22 0°; C10-C11-C12-S13 80°; C11-C12-S13-H28 58°; C19-C20-O21-H29 35° | 0.000 |
| 2 | C3-C4-O5-H22 1°; C10-C11-C12-S13 -69°; C11-C12-S13-H28 -60°; C19-C20-O21-H29 179° | 0.045 |
| 3 | C3-C4-O5-H22 0°; C10-C11-C12-S13 80°; C11-C12-S13-H28 -180°; C19-C20-O21-H29 34° | 0.074 |
| 4 | C3-C4-O5-H22 -178°; C10-C11-C12-S13 -69°; C11-C12-S13-H28 -60°; C19-C20-O21-H29 179° | 0.086 |
| 5 | C3-C4-O5-H22 1°; C10-C11-C12-S13 79°; C11-C12-S13-H28 -178°; C19-C20-O21-H29 179° | 0.100 |

**N#Cc1c(OCS(N)(=O)=O)cccc1/C(=C\B(O)O)B(O)O**

| conformer | shape | relative energy (eV) |
| --- | --- | --- |
| 1 | C3-C4-O5-C6 -170°; C4-O5-C6-S7 177°; O5-C6-S7-N8 -56°; C6-S7-N8-H25 -130°; C13-C14-C15-C16 -120° | 0.000 |
| 2 | C3-C4-O5-C6 -173°; C4-O5-C6-S7 -176°; O5-C6-S7-N8 -46°; C6-S7-N8-H25 65°; C13-C14-C15-C16 67° | 0.011 |
| 3 | C3-C4-O5-C6 -61°; C4-O5-C6-S7 -65°; O5-C6-S7-N8 -157°; C6-S7-N8-H25 -71°; C13-C14-C15-C16 -110°; hydrogen bond O19-H···O9 2.03 Å | 0.148 |

**N#Cc1c(S(N)(=O)=O)nsc1F**

| conformer | shape | relative energy (eV) |
| --- | --- | --- |
| 1 | C3-C4-S5-N6 175°; C4-S5-N6-H13 66° | 0.000 |
| 2 | C3-C4-S5-N6 56°; C4-S5-N6-H13 -109° | 0.010 |
| 3 | C3-C4-S5-N6 -180°; C4-S5-N6-H13 -107° | 0.061 |